Computed positions (Å), molecules relaxed and distorted. Atoms in the order of the SMILES, hydrogens last

**Cc1ccc(C[C@@](N)(O)[C@H]2CO2)cc1**

Relaxed:
29
positions
C -4.001 0.044 -2.457
C -2.810 0.228 -1.561
C -2.846 -0.162 -0.225
C -1.749 0.037 0.609
C -0.582 0.629 0.130
C 0.612 0.799 1.025
C 1.656 -0.319 0.867
N 1.047 -1.593 1.100
O 2.236 -0.270 -0.433
C 2.746 -0.124 1.902
C 4.103 -0.610 1.675
O 3.781 0.783 1.517
C -0.544 1.020 -1.210
C -1.640 0.822 -2.039
H -4.594 0.957 -2.508
H -4.647 -0.752 -2.092
H -3.692 -0.204 -3.472
H -3.741 -0.626 0.172
H -1.798 -0.275 1.644
H 0.290 0.818 2.066
H 1.116 1.744 0.816
H 1.708 -2.329 0.883
H 0.245 -1.709 0.493
H 2.876 0.452 -0.416
H 2.397 -0.007 2.921
H 4.329 -1.125 0.752
H 4.735 -0.830 2.525
H 0.355 1.471 -1.606
H -1.587 1.129 -3.076

2.269 eV higher:
29
positions
C -4.013 0.049 -2.415
C -2.853 0.284 -1.539
C -2.847 -0.089 -0.250
C -1.678 0.043 0.646
C -0.552 0.624 0.122
C 0.549 0.709 1.040
C 1.654 -0.250 0.949
N 1.071 -1.585 1.100
O 2.201 -0.234 -0.448
C 2.788 -0.160 1.888
C 4.089 -0.674 1.730
O 3.683 0.739 1.578
C -0.540 1.039 -1.184
C -1.634 0.873 -1.988
H -4.637 0.998 -2.461
H -4.646 -0.643 -2.079
H -3.676 -0.233 -3.456
H -3.803 -0.641 0.222
H -1.790 -0.268 1.602
H 0.329 0.844 2.094
H 1.138 1.743 0.854
H 1.638 -2.377 0.823
H 0.189 -1.672 0.567
H 2.931 0.447 -0.425
H 2.422 0.064 2.951
H 4.363 -1.153 0.723
H 4.836 -0.888 2.490
H 0.379 1.466 -1.604
H -1.570 1.095 -3.045

**CS(=O)(=O)/C=C/C=C\C=C/c1ccc(C#N)cc1**

3.867 eV higher:
31
positions
C 5.480 -2.457 0.746
S 3.946 -3.220 1.001
O 4.129 -4.123 2.230
O 3.504 -3.783 -0.213
C 3.015 -1.930 1.630
C 1.960 -1.461 0.917
C 0.960 -0.467 1.243
C -0.124 -0.137 0.725
C -0.539 -0.693 -0.617
C -1.578 -0.269 -1.410
C -2.379 0.930 -1.031
C -1.806 2.197 -0.807
C -2.603 3.303 -0.634
C -3.941 3.205 -0.790
C -4.808 4.425 -0.513
N -5.358 5.284 -0.397
C -4.605 2.050 -1.170
C -3.754 0.840 -1.390
H 5.378 -1.718 -0.125
H 6.238 -3.205 0.483
H 5.898 -1.956 1.643
H 3.219 -1.508 2.552
H 1.766 -2.015 -0.107
H 1.201 -0.046 2.187
H -0.787 0.703 1.031
H -0.012 -1.580 -0.974
H -1.835 -0.832 -2.155
H -0.720 2.219 -0.707
H -2.131 4.283 -0.278
H -5.661 1.992 -1.285
H -4.212 -0.026 -1.649

Relaxed:
31
positions
C 5.552 -2.433 0.753
S 4.006 -3.221 1.079
O 4.195 -4.104 2.191
O 3.493 -3.715 -0.166
C 2.981 -1.907 1.615
C 1.933 -1.524 0.871
C 1.002 -0.499 1.289
C -0.087 -0.108 0.589
C -0.542 -0.691 -0.655
C -1.577 -0.250 -1.399
C -2.381 0.958 -1.168
C -1.810 2.177 -0.787
C -2.599 3.298 -0.584
C -3.980 3.217 -0.765
C -4.800 4.374 -0.554
N -5.461 5.309 -0.380
C -4.563 2.013 -1.166
C -3.764 0.901 -1.374
H 5.429 -1.731 -0.067
H 6.241 -3.230 0.477
H 5.897 -1.937 1.656
H 3.215 -1.497 2.590
H 1.792 -2.024 -0.079
H 1.201 -0.019 2.239
H -0.698 0.677 1.016
H -0.053 -1.597 -0.990
H -1.878 -0.854 -2.246
H -0.737 2.253 -0.678
H -2.153 4.240 -0.298
H -5.632 1.959 -1.316
H -4.215 -0.031 -1.688

**CC(C)C(=O)C(=O)C=O**

0.320 eV higher:
17
positions
C -0.115 2.160 0.532
C 0.232 0.702 0.588
C 1.541 0.379 -0.217
C -0.831 -0.150 0.028
O -1.920 0.225 -0.491
C -0.742 -1.676 0.225
O -0.505 -2.136 1.263
C -0.956 -2.550 -1.016
O -0.710 -2.164 -2.130
H -1.070 2.363 1.088
H -0.280 2.479 -0.515
H 0.716 2.751 0.938
H 0.401 0.362 1.617
H 1.767 -0.661 -0.163
H 1.429 0.636 -1.241
H 2.343 0.930 0.223
H -1.307 -3.575 -0.807

Relaxed:
17
positions
C -0.122 2.162 0.528
C 0.238 0.689 0.585
C 1.524 0.375 -0.186
C -0.867 -0.164 0.028
O -1.874 0.236 -0.507
C -0.743 -1.678 0.205
O -0.497 -2.185 1.274
C -0.964 -2.556 -1.018
O -0.705 -2.163 -2.125
H -1.036 2.368 1.081
H -0.282 2.475 -0.503
H 0.684 2.760 0.949
H 0.376 0.366 1.621
H 1.777 -0.685 -0.143
H 1.419 0.660 -1.233
H 2.355 0.932 0.240
H -1.280 -3.588 -0.797

**CC#C/C=C\C(=O)OCC=O**

0.772 eV higher:
19
positions
C -0.330 3.141 2.328
C 0.572 2.401 1.499
C 1.213 1.717 0.726
C 2.029 1.003 -0.132
C 1.629 -0.146 -0.727
C 0.436 -0.902 -0.495
O -0.406 -0.569 0.222
O 0.386 -2.023 -1.350
C -0.747 -2.839 -1.157
C -1.940 -2.091 -1.674
O -3.108 -2.513 -1.548
H -0.856 3.927 1.846
H -1.005 2.486 2.951
H 0.233 3.772 3.089
H 2.998 1.496 -0.343
H 2.432 -0.661 -1.342
H -0.953 -2.979 -0.080
H -0.680 -3.749 -1.721
H -1.803 -1.113 -2.186

Relaxed:
19
positions
C -0.307 3.164 2.406
C 0.526 2.393 1.494
C 1.176 1.711 0.737
C 2.004 0.974 -0.147
C 1.708 -0.201 -0.730
C 0.439 -0.916 -0.526
O -0.471 -0.597 0.197
O 0.405 -2.037 -1.289
C -0.784 -2.804 -1.123
C -2.002 -2.087 -1.664
O -3.110 -2.541 -1.553
H -0.894 3.896 1.854
H -0.994 2.508 2.936
H 0.303 3.694 3.134
H 2.968 1.413 -0.369
H 2.420 -0.666 -1.393
H -0.954 -3.047 -0.076
H -0.626 -3.717 -1.692
H -1.806 -1.139 -2.193